Computed geometry (isolated molecules, Å, at the energy minimum)

Cc1cc(/C=N/O)ncc1C#N, C8H7N3O

Rotational constants (GHz): 2.709, 0.467, 0.399

19
Cc1cc(/C=N/O)ncc1C#N
C -0.5307 -0.2971 -0.1450
N -0.8027 -2.9594 0.8175
H -1.4432 -0.8196 -0.3921
C 1.8162 0.8700 0.5629
H -0.8892 2.0603 -2.3386
H -1.6105 -4.6089 1.0907
C 0.2719 -2.3250 1.0876
C 0.4451 -0.9484 0.6141
H -2.1963 1.1366 -1.5825
H -1.6361 2.6578 -0.8705
N 1.4365 4.0199 -0.9283
C -0.3173 1.0022 -0.5703
C 1.2055 2.9347 -0.5947
N 1.6047 -0.3794 0.9661
O -0.7637 -4.2411 1.3532
C -1.3221 1.7516 -1.3875
H 2.7553 1.3230 0.8514
C 0.8999 1.5942 -0.1966
H 1.0767 -2.7713 1.6625

C#C[C@@]1(C(=O)N[C@H]2SCCc3conc32)CCCO1, C13H14N2O3S

Rotational constants (GHz): 0.577, 0.280, 0.223

33
C#C[C@@]1(C(=O)N[C@H]2SCCc3conc32)CCCO1
O 0.3367 0.6289 1.0889
H 2.0361 1.6027 -3.6482
N -2.1015 -0.7244 -1.0018
H 1.2342 -1.2740 -1.2291
H 0.7318 2.7665 -0.1470
C -0.8534 -1.6723 2.8604
H -4.5465 -0.1365 0.9908
C 4.1878 1.1861 0.7233
H -0.4611 1.5401 -1.9095
O -3.3514 -0.2170 -0.6784
O 2.1866 0.4412 -1.9579
N 0.7214 -1.0442 -0.3943
H 0.8260 0.3116 -3.5039
H -0.4392 -0.6683 2.8235
H 0.1909 2.9110 -2.8182
C 3.1754 1.1209 0.0746
S 0.0550 -2.7270 1.7021
C 1.9309 1.0406 -0.6857
C -3.6048 -0.4939 0.6127
H -2.8639 -1.0248 3.2779
H 2.0885 3.1043 -1.2482
C -0.3013 -1.9384 0.0955
C -1.6559 -1.2844 0.0945
C 0.4556 2.0456 -2.2156
C 0.9134 0.1891 0.1106
H -0.3258 -2.7751 -0.6003
H 5.0822 1.2432 1.2918
C -2.3471 -1.6666 2.5629
C 1.2988 2.3977 -0.9961
H -0.6524 -2.1137 3.8355
C -2.5759 -1.1732 1.1725
H -2.7411 -2.6778 2.6767
C 1.3698 1.0821 -2.9598